## Bond dissociation enthalpy by substituent, computed (gas phase, 298.15 K, from a machine-learned potential, ±2 kJ/mol)

| substituent | molecule | product | bond dissociation enthalpy (kJ/mol) |
| --- | --- | --- | --- |
| H | NC(=O)c1ccccc1 (carbamoylbenzene) | NC(=O)c1[c]cccc1 + [H] | 463 |
| tert-butyl | CC(C)(C)c1cccc(C(N)=O)c1 | CC(C)(C)c1cc[c]c(C(N)=O)c1 + [H] | 465 |
| carbamoyl | NC(=O)c1cccc(C(N)=O)c1 | NC(=O)c1[c]ccc(C(N)=O)c1 + [H] | 465 |
| 2-hydroxyethyl | NC(=O)c1cccc(CCO)c1 | NC(=O)c1[c]ccc(CCO)c1 + [H] | 465 |
| cyclopropyl | NC(=O)c1cccc(C2CC2)c1 | NC(=O)c1[c]ccc(C2CC2)c1 + [H] | 465 |
| 2-oxopropyl | CC(=O)Cc1cccc(C(N)=O)c1 | CC(=O)Cc1cc[c]c(C(N)=O)c1 + [H] | 465 |
| mercapto | NC(=O)c1cccc(S)c1 | NC(=O)c1[c]ccc(S)c1 + [H] | 465 |
| benzyl | NC(=O)c1cccc(Cc2ccccc2)c1 | NC(=O)c1[c]ccc(Cc2ccccc2)c1 + [H] | 466 |
| ethynyl | C#Cc1cccc(C(N)=O)c1 | C#Cc1cc[c]c(C(N)=O)c1 + [H] | 466 |
| methylthio | CSc1cccc(C(N)=O)c1 | CSc1cc[c]c(C(N)=O)c1 + [H] | 467 |
| methoxycarbonyl | COC(=O)c1cccc(C(N)=O)c1 | COC(=O)c1cc[c]c(C(N)=O)c1 + [H] | 467 |
| trifluoromethyl | NC(=O)c1cccc(C(F)(F)F)c1 | NC(=O)c1[c]ccc(C(F)(F)F)c1 + [H] | 467 |
| bromo | NC(=O)c1cccc(Br)c1 | NC(=O)c1[c]ccc(Br)c1 + [H] | 467 |
| cyano | N#Cc1cccc(C(N)=O)c1 | N#Cc1cc[c]c(C(N)=O)c1 + [H] | 467 |
| chloro | NC(=O)c1cccc(Cl)c1 | NC(=O)c1[c]ccc(Cl)c1 + [H] | 467 |
| methylsulfinyl | CS(=O)c1cccc(C(N)=O)c1 | CS(=O)c1cc[c]c(C(N)=O)c1 + [H] | 468 |
| carboxy | NC(=O)c1cccc(C(=O)O)c1 | NC(=O)c1[c]ccc(C(=O)O)c1 + [H] | 468 |
| dimethylamino | CN(C)c1cccc(C(N)=O)c1 | CN(C)c1cc[c]c(C(N)=O)c1 + [H] | 468 |
| nitro | NC(=O)c1cccc([N+](=O)[O-])c1 | NC(=O)c1[c]ccc([N+](=O)[O-])c1 + [H] | 470 |

| substituent | molecule | product | bond dissociation enthalpy (kJ/mol) |
| --- | --- | --- | --- |
| 2-oxopropyl | CC(=O)CCOC(=N)CC(=O)O | CC(=O)CCOC(=[N])CC(=O)O + [H] | 415 |
| isopropyl | CC(C)COC(=N)CC(=O)O | CC(C)COC(=[N])CC(=O)O + [H] | 415 |
| cyclopropyl | N=C(CC(=O)O)OCC1CC1 | [N]=C(CC(=O)O)OCC1CC1 + [H] | 416 |
| 4-(trifluoromethyl)phenyl | N=C(CC(=O)O)OCc1ccc(C(F)(F)F)cc1 | [N]=C(CC(=O)O)OCc1ccc(C(F)(F)F)cc1 + [H] | 418 |
| H | COC(=N)CC(=O)O | COC(=[N])CC(=O)O + [H] | 418 |
| amino | N=C(CC(=O)O)OCN | [N]=C(CC(=O)O)OCN + [H] | 418 |
| silyl | N=C(CC(=O)O)OC[SiH3] | [N]=C(CC(=O)O)OC[SiH3] + [H] | 419 |
| cyano | N#CCOC(=N)CC(=O)O | [N]=C(CC(=O)O)OCC#N + [H] | 426 |

| substituent | molecule | product | bond dissociation enthalpy (kJ/mol) |
| --- | --- | --- | --- |
| formyl | O=CCN(C=O)CCCl | O=C[CH]N(C=O)CCCl + [H] | 344 |
| 4-fluorophenyl | O=CN(CCCl)Cc1ccc(F)cc1 | O=CN([CH]c1ccc(F)cc1)CCCl + [H] | 363 |
| mercapto | O=CN(CS)CCCl | O=CN([CH]S)CCCl + [H] | 387 |
| dimethylamino | CN(C)CN(C=O)CCCl | CN(C)[CH]N(C=O)CCCl + [H] | 389 |
| methoxymethyl | COCCN(C=O)CCCl | COC[CH]N(C=O)CCCl + [H] | 392 |
| amino | NCN(C=O)CCCl | N[CH]N(C=O)CCCl + [H] | 393 |
| H | CN(C=O)CCCl | [CH2]N(C=O)CCCl + [H] | 394 |
| aminomethyl | NCCN(C=O)CCCl | NC[CH]N(C=O)CCCl + [H] | 396 |
| acetoxy | CC(=O)OCN(C=O)CCCl | CC(=O)O[CH]N(C=O)CCCl + [H] | 411 |
| tert-butyl | CC(C)(C)CN(C=O)CCCl | CC(C)(C)[CH]N(C=O)CCCl + [H] | 415 |